Computed geometry and vibrations (isolated molecules, Å, at the energy minimum)

**C=C(c1ccc(F)cc1)[C@@H]1CO1, C10H9FO**

21
C10H9FO
O -1.1334 2.3913 -2.1552
C 1.0607 2.1042 -0.4146
F 0.4294 -3.4620 2.7379
H -2.0353 1.0588 -0.7887
C 0.9292 -1.1855 2.4557
C 0.3526 -2.3524 1.9857
C -1.0047 1.0875 -2.7220
H -1.8711 0.7392 -3.2696
C -1.0876 1.2817 -1.2686
C 0.1163 1.1581 -0.4012
H 1.4216 -1.1807 3.4165
C -0.3088 -2.4095 0.7742
H 0.9409 2.9807 -1.0336
C 0.1920 -0.0561 0.4379
H -0.8937 -1.2904 -0.9480
H -0.0348 0.8766 -3.1545
C 0.8394 -0.0403 1.6773
H 1.9609 2.0063 0.1744
H -0.7466 -3.3396 0.4449
H 1.2608 0.8847 2.0445
C -0.3877 -1.2527 0.0069

Harmonic vibrations (cm^-1): 49, 69, 93, 161, 238, 268, 309, 338, 399, 424, 443, 522, 560, 625, 655, 708, 734, 765, 818, 830, 854, 860, 889, 934, 953, 961, 979, 1033, 1049, 1106, 1113, 1122, 1163, 1179, 1179, 1268, 1279, 1294, 1321, 1329, 1429, 1433, 1455, 1523, 1553, 1633, 1657, 1683, 3109, 3128, 3160, 3189, 3196, 3209, 3217, 3218, 3256
Zero-point energy: 102.8 kcal/mol
Entropy at 298.15 K (vibrations below 60 cm^-1 counted as 60): 419.1 J/(mol K)
Rotational constants (GHz): 2.660, 0.475, 0.414

**C1C[C@@H]2CC[C@@H]3CC[C@H]3[C@@H]2CO1, C11H18O**

30
C11H18O
C -0.2467 -0.5563 -0.7918
C 0.0301 0.1894 -2.0920
H 0.6602 1.0656 -1.8814
H 1.3728 1.1663 2.2135
H -2.8881 1.5954 -0.0697
C -2.3391 0.8756 -0.6814
C -1.8420 1.5441 -1.9488
H -0.0391 0.4828 3.0049
C 1.0447 -0.7652 -0.0159
H 1.3344 -2.9329 0.1129
C -0.4327 1.2574 0.9970
H 2.3173 -2.3119 2.3561
H 3.0367 -0.8592 1.6213
H -1.1420 1.9196 1.4958
C 0.4778 0.5631 2.0475
C -1.2069 0.2449 0.1321
H 2.7825 -2.1333 -0.5449
C 2.1973 -1.5543 1.5849
H 0.1764 1.8942 0.3512
O -1.1411 0.6166 -2.7574
H -2.6728 1.9112 -2.5482
H 1.7204 0.0741 -0.2237
C 1.9325 -2.0213 0.1245
H 0.5708 -0.4511 -2.7880
H -3.0435 0.0959 -0.9797
H 0.0630 -1.5252 1.7160
C 0.8516 -0.8000 1.4959
H -1.1859 2.3931 -1.7160
H -0.7198 -1.5117 -1.0363
H -1.6687 -0.4669 0.8215

Harmonic vibrations (cm^-1): 91, 143, 179, 196, 246, 268, 327, 369, 394, 407, 444, 486, 510, 562, 621, 666, 769, 812, 832, 840, 871, 907, 924, 950, 958, 967, 989, 1017, 1037, 1044, 1059, 1078, 1113, 1136, 1141, 1155, 1166, 1179, 1191, 1220, 1229, 1239, 1250, 1259, 1266, 1279, 1293, 1310, 1318, 1331, 1339, 1356, 1358, 1383, 1391, 1402, 1411, 1424, 1430, 1479, 1488, 1490, 1499, 1509, 1509, 1513, 2962, 2980, 2988, 3016, 3028, 3030, 3031, 3039, 3042, 3057, 3059, 3069, 3077, 3089, 3092, 3104, 3117, 3128
Zero-point energy: 172.9 kcal/mol
Entropy at 298.15 K (vibrations below 60 cm^-1 counted as 60): 404.6 J/(mol K)
Rotational constants (GHz): 1.816, 0.708, 0.564

**C1C[C@@H]2CC[C@@H]3CC[C@H]3[C@H]2CO1, C11H18O**

30
C11H18O
C -1.5370 -0.4840 -1.1000
C -0.6027 3.0684 0.1824
H -2.3825 1.8618 0.3480
C 0.7613 1.4796 1.2778
H -0.3141 -1.7590 1.1666
C 0.6896 -1.5037 -0.6731
H 1.2017 1.2994 2.2573
H -1.1271 3.9964 0.4006
H -0.3841 -1.6516 -2.5526
H 2.5135 -2.8618 -0.6495
H -2.2726 -0.8235 -0.3655
H 0.1622 3.2763 -0.5785
H -2.1013 -0.1606 -1.9762
H -1.0673 -2.6123 -1.2507
C 1.6308 -2.5764 -0.0819
C 0.4172 -1.0534 0.7587
H 2.6032 -0.8987 0.9389
O 0.0313 2.6919 1.3938
H 1.5754 1.5995 0.5489
C 1.8080 -1.6191 1.1329
C -0.1644 0.3522 0.8630
H -0.9804 0.3493 1.5933
H 1.0791 -3.4695 0.2132
H 0.0592 0.9297 -1.1866
H 1.3354 -0.7555 -1.1416
H -1.9668 2.3340 -1.3031
H 1.9426 -2.0539 2.1206
C -0.5856 -1.6599 -1.4804
C -0.7728 0.7043 -0.5076
C -1.5519 1.9999 -0.3487

Harmonic vibrations (cm^-1): 89, 132, 170, 221, 231, 294, 329, 359, 383, 401, 413, 478, 502, 578, 599, 696, 764, 812, 834, 842, 876, 919, 920, 948, 957, 961, 993, 1008, 1020, 1042, 1064, 1098, 1115, 1135, 1158, 1166, 1171, 1182, 1200, 1207, 1228, 1239, 1249, 1262, 1278, 1280, 1303, 1306, 1324, 1332, 1337, 1342, 1363, 1381, 1392, 1405, 1413, 1420, 1424, 1484, 1489, 1491, 1502, 1508, 1509, 1510, 2968, 2973, 2984, 3004, 3019, 3024, 3027, 3032, 3038, 3058, 3060, 3068, 3076, 3088, 3097, 3106, 3118, 3128
Zero-point energy: 172.8 kcal/mol
Entropy at 298.15 K (vibrations below 60 cm^-1 counted as 60): 405.7 J/(mol K)
Rotational constants (GHz): 1.669, 0.745, 0.558

**c1ncc2c(n1)CCN[C@@H]1CCC[C@H]21, C11H15N3**

29
C11H15N3
C 1.3596 0.6108 1.1408
H 2.6615 2.3738 1.0192
H 1.6751 -0.4227 1.0108
N 0.9066 -0.0494 -1.6615
H -0.4026 1.7780 0.8553
H 0.7626 -2.2363 -0.2943
C 0.3455 1.1094 -0.9819
C -0.2189 -2.0439 -0.7339
C -0.0139 0.8241 0.4831
H -2.0277 1.1289 2.2056
H -0.5187 1.5264 -1.5180
H 1.0453 3.0950 -0.5461
H 1.3182 0.8137 2.2099
C -0.0230 -1.1336 -1.9393
C -2.0259 0.1347 1.7713
C -1.1457 -1.5009 0.3130
H -3.7088 -2.6055 1.9782
C 1.4723 2.1236 -0.7972
H -0.6363 -2.9984 -1.0493
N -2.0972 -2.3465 0.7310
C -2.9522 -1.9052 1.6497
C 2.3031 1.5688 0.3800
N -2.9773 -0.6949 2.1998
C -1.0598 -0.1994 0.8258
H 3.1740 1.0307 0.0139
H -1.0005 -0.7673 -2.2859
H 2.0603 2.2496 -1.7066
H 1.3198 0.2658 -2.5283
H 0.4047 -1.7292 -2.7451

Harmonic vibrations (cm^-1): 73, 85, 115, 180, 182, 270, 291, 314, 330, 355, 420, 464, 518, 551, 599, 636, 677, 701, 745, 775, 794, 818, 869, 876, 905, 918, 942, 946, 969, 987, 1006, 1027, 1036, 1054, 1084, 1141, 1148, 1160, 1185, 1201, 1208, 1228, 1246, 1251, 1271, 1283, 1289, 1295, 1323, 1328, 1342, 1348, 1371, 1386, 1407, 1420, 1437, 1470, 1484, 1490, 1493, 1500, 1508, 1521, 1598, 1621, 2956, 2965, 3013, 3044, 3052, 3066, 3076, 3086, 3094, 3109, 3113, 3128, 3149, 3188, 3536
Zero-point energy: 158.7 kcal/mol
Entropy at 298.15 K (vibrations below 60 cm^-1 counted as 60): 429.8 J/(mol K)
Rotational constants (GHz): 1.344, 0.557, 0.446

**C=C[C@@H](O)[C@@H](F)c1cc(C[C@H]2CCCC[C@H]2[Si](C)(C)C)c(O)nn1, C18H29FN2O2Si**

53
C18H29FN2O2Si
H -0.3347 -1.3201 0.2739
N -0.9516 2.4417 -2.1491
C -0.5824 0.5339 -0.7104
C 1.6107 -0.3397 0.2123
C -4.5440 3.4012 -0.3528
H 4.0158 -0.9894 -2.2892
H 0.8909 1.4000 1.2954
H -5.6917 5.7645 0.3823
H 4.6307 -4.3943 -1.3322
H 1.2545 -4.5617 -0.4530
C 1.4856 0.5042 1.4865
C -5.7673 3.6683 0.4687
H 5.2232 -3.0457 -0.3636
H 4.2189 -4.2920 0.3763
H 0.5247 -3.4559 -1.6146
Si 2.8371 -2.7211 -0.9708
N -1.9855 2.8317 -1.3977
H 2.7313 -1.2277 3.2652
F -4.1158 1.5131 1.0474
H -0.1282 -0.5749 2.4397
H -3.2075 4.3710 -1.3105
H -1.9827 0.3934 0.9029
C -2.3353 2.1200 -0.3405
C 0.2363 -0.6793 -0.3981
H 2.1469 0.2527 -0.5337
C -1.6540 0.9517 0.0380
H -7.1017 5.0321 1.3416
H 0.8797 -2.8021 1.4276
C -6.2102 4.8914 0.7482
C 2.4395 -1.6074 0.5054
H -6.2891 2.7932 0.8325
C 1.8621 -2.3979 1.6902
H 1.2900 -2.1044 3.7563
H 2.4868 0.8484 1.7606
C 1.7316 -1.5309 2.9395
H 3.4733 -2.3074 -3.3246
H 1.7507 -4.6039 -2.1408
H 2.4958 -3.2619 1.9050
H -4.8222 2.7760 -1.2114
C 0.9035 -0.2820 2.6576
H -3.1654 3.2681 1.2810
H 0.7663 1.6671 -3.3224
H 0.3929 -1.2353 -1.3232
C -0.2896 1.3542 -1.8194
H 0.8615 0.3528 3.5439
H 3.4275 -1.2441 0.8266
H 2.3274 -1.0793 -2.7801
C 3.1892 -1.6766 -2.4804
C 4.3681 -3.7027 -0.5299
C 1.4581 -3.9391 -1.3259
O -3.9775 4.6164 -0.7768
O 0.7347 1.0041 -2.6210
C -3.5091 2.6251 0.4679

Harmonic vibrations (cm^-1): 14, 18, 32, 47, 61, 70, 86, 93, 101, 119, 126, 136, 148, 152, 162, 170, 177, 198, 204, 210, 232, 238, 270, 288, 311, 320, 327, 331, 343, 368, 400, 422, 449, 455, 467, 498, 530, 547, 572, 581, 608, 628, 634, 664, 674, 679, 681, 695, 701, 709, 764, 774, 781, 790, 815, 823, 838, 858, 859, 868, 876, 895, 918, 932, 954, 956, 960, 989, 1004, 1024, 1025, 1026, 1058, 1061, 1075, 1103, 1114, 1121, 1142, 1170, 1176, 1186, 1204, 1212, 1221, 1233, 1268, 1278, 1288, 1291, 1297, 1301, 1305, 1307, 1318, 1322, 1330, 1340, 1355, 1359, 1371, 1374, 1380, 1384, 1396, 1402, 1427, 1443, 1458, 1460, 1462, 1470, 1471, 1474, 1479, 1482, 1486, 1489, 1496, 1500, 1509, 1617, 1651, 1696, 2961, 2987, 3015, 3018, 3020, 3023, 3024, 3025, 3027, 3043, 3057, 3060, 3063, 3067, 3072, 3077, 3103, 3104, 3107, 3108, 3108, 3116, 3118, 3159, 3188, 3205, 3257, 3671, 3764
Zero-point energy: 281.7 kcal/mol
Entropy at 298.15 K (vibrations below 60 cm^-1 counted as 60): 726.9 J/(mol K)
Rotational constants (GHz): 0.478, 0.095, 0.086